Bond dissociation enthalpies, computed (gas phase, 298.15 K, some bonds left out, ±0.7 kcal/mol)

COCC(CO)OC(=O)n1ccc(C(N)NC(C)=O)c1C(N)=O

bond	radicals formed	bond dissociation enthalpy (kcal/mol)
C-N	COCC(CO)OC(=O)n1ccc([CH]NC(C)=O)c1C(N)=O + [NH2]	74.2
C-H	COCC(CO)OC(=O)n1ccc([C](N)NC(C)=O)c1C(N)=O + [H]	80.0
C-N	COCC(CO)OC(=O)n1ccc([CH]N)c1C(N)=O + CC([NH])=O	83.4
C-O	[CH3] + CC(=O)NC(N)c1ccn(C(=O)OC(C[O])CO)c1C(N)=O	84.8
C-O	C[O] + [CH2]C(CO)OC(=O)n1ccc(C(N)NC(C)=O)c1C(N)=O	85.6
C-C	[CH2]OC + CC(=O)NC(N)c1ccn(C(=O)O[CH]CO)c1C(N)=O	87.5
C-N	COCC(CO)O[C]=O + CC(=O)NC(N)C1=C(C(N)=O)[N]C=C1	89.1
C-C	COCC(CO)OC(=O)n1ccc(C(N)N[C]=O)c1C(N)=O + [CH3]	90.8
C-C	COC[CH]OC(=O)n1ccc(C(N)NC(C)=O)c1C(N)=O + [CH2]O	92.9
C-H	COCC([CH]O)OC(=O)n1ccc(C(N)NC(C)=O)c1C(N)=O + [H]	94.7
C-H	CO[CH]C(CO)OC(=O)n1ccc(C(N)NC(C)=O)c1C(N)=O + [H]	95.4
C-H	[CH2]OCC(CO)OC(=O)n1ccc(C(N)NC(C)=O)c1C(N)=O + [H]	97.1
C-H	[CH2]C(=O)NC(N)c1ccn(C(=O)OC(CO)COC)c1C(N)=O + [H]	98.6
C-O	[CH2]C(COC)OC(=O)n1ccc(C(N)NC(C)=O)c1C(N)=O + [OH]	99.5
C-N	COCC(CO)OC(=O)n1ccc(C([NH])N)c1C(N)=O + C[C]=O	100.2
N-H	COCC(CO)OC(=O)n1ccc(C([NH])NC(C)=O)c1C(N)=O + [H]	101.1
C-H	COC[C](CO)OC(=O)n1ccc(C(N)NC(C)=O)c1C(N)=O + [H]	102.1
C-O	COCC([O])CO + CC(=O)NC(N)c1ccn([C]=O)c1C(N)=O	104.0
C-N	COCC(CO)OC(=O)n1ccc(C(N)NC(C)=O)c1[C]=O + [NH2]	106.7
C-C	COCC(CO)OC(=O)n1cc[c]c1C(N)=O + CC(=O)N[CH]N	108.4
N-H	COCC(CO)OC(=O)n1ccc(C(N)[N]C(C)=O)c1C(N)=O + [H]	109.7
O-H	COCC(C[O])OC(=O)n1ccc(C(N)NC(C)=O)c1C(N)=O + [H]	112.7
C-C	COCC(CO)OC(=O)n1[c]c(C(N)NC(C)=O)cc1 + N[C]=O	114.8
N-H	COCC(CO)OC(=O)n1ccc(C(N)NC(C)=O)c1C([NH])=O + [H]	115.9
C-H	COCC(CO)OC(=O)n1c[c]c(C(N)NC(C)=O)c1C(N)=O + [H]	119.8
C-H	COCC(CO)OC(=O)n1[c]cc(C(N)NC(C)=O)c1C(N)=O + [H]	121.4

COCC(c1ccno1)n1cnc2c1NCC2

bond	radicals formed	bond dissociation enthalpy (kcal/mol)
C-N	COC[CH]c1ccno1 + C1=NC2=C([N]1)NCC2	48.3
C-C	[CH2]OC + [CH](c1ccno1)n1cnc2c1NCC2	71.4
N-H	COCC(c1ccno1)n1cnc2c1[N]CC2 + [H]	74.0
C-O	[CH3] + [O]CC(c1ccno1)n1cnc2c1NCC2	84.8
C-H	COC[C](c1ccno1)n1cnc2c1NCC2 + [H]	85.7
C-H	COCC(c1ccno1)n1cnc2c1NC[CH]2 + [H]	86.2
C-O	C[O] + [CH2]C(c1ccno1)n1cnc2c1NCC2	88.3
C-H	COCC(c1ccno1)n1cnc2c1N[CH]C2 + [H]	92.0
C-H	CO[CH]C(c1ccno1)n1cnc2c1NCC2 + [H]	97.0
C-H	[CH2]OCC(c1ccno1)n1cnc2c1NCC2 + [H]	97.5
C-C	COC[CH]n1cnc2c1NCC2 + [c]1ccno1	103.2
C-H	COCC(c1ccno1)n1[c]nc2c1NCC2 + [H]	115.9
C-H	COCC(c1c[c]no1)n1cnc2c1NCC2 + [H]	116.7
C-H	COCC(c1[c]cno1)n1cnc2c1NCC2 + [H]	122.5